Calculated bonds broken and formed (gas phase, 298.15 K, bond dissociation enthalpies in kJ/mol, from a machine-learned potential, ±2 kJ/mol)

ClCOc1nnn[nH]1 + methane, C → COc1nnn[nH]1 + chloromethane, CCl
Broken: O-C in ClCOc1nnn[nH]1 279, C-H in methane, C 438
Formed: O-C in COc1nnn[nH]1 290, C-H in chloromethane, CCl 415
ΔH = 717 - 705 = 12 kJ/mol